## Isomers of C10H7F5, computed (gas phase, 298.15 K, ±1 kJ/mol)

| isomer | enthalpy above the lowest of these (kJ/mol) |
| --- | --- |
| FC(F)/C=C/c1cccc(C(F)(F)F)c1 | 0.0 |
| FC(F)/C=C\c1cccc(C(F)(F)F)c1 | 8.3 |